**Conformers, computed (isolated molecules, atoms numbered as in the SMILES, hydrogens last, machine-learned potential, ±0.4 kJ/mol)**

**CC(C)C/C=N/O**

conformer: shape, relative energy (kJ/mol)
- 1: C1-C2-C4-C5 64°; C2-C4-C5-N6 -118°; C5-N6-O7-H18 180°, 0.00
- 2: C1-C2-C4-C5 175°; C2-C4-C5-N6 -112°; C5-N6-O7-H18 179°, 2.04
- 3: C1-C2-C4-C5 -61°; C2-C4-C5-N6 -113°; C5-N6-O7-H18 180°, 3.03
- 4: C1-C2-C4-C5 70°; C2-C4-C5-N6 10°; C5-N6-O7-H18 180°, 3.78
- 5: C1-C2-C4-C5 -63°; C2-C4-C5-N6 0°; C5-N6-O7-H18 -180°, 10.49

**CC(C)C/C=N\O**

- 1: C1-C2-C4-C5 -65°; C2-C4-C5-N6 106°; C5-N6-O7-H18 179°, 0.00
- 2: C1-C2-C4-C5 -61°; C2-C4-C5-N6 -81°; C5-N6-O7-H18 -178°, 0.39
- 3: C1-C2-C4-C5 -61°; C2-C4-C5-N6 -102°; C5-N6-O7-H18 -178°, 2.42

**c1ccc(Cc2cccc(C3CC3)n2)cc1**

- 1: C3-C4-C5-C6 -77°; C4-C5-C6-C7 -98°; C9-C10-C11-C12 -147°, 0.00
- 2: C3-C4-C5-C6 -113°; C4-C5-C6-C7 82°; C9-C10-C11-C12 -146°, 0.41
- 3: C3-C4-C5-C6 -75°; C4-C5-C6-C7 -58°; C9-C10-C11-C12 145°, 1.79
- 4: C3-C4-C5-C6 -116°; C4-C5-C6-C7 66°; C9-C10-C11-C12 36°, 8.82